Conformers, calculated (gas phase, atoms numbered as in the SMILES, hydrogens last, machine-learned potential, ±0.1 kcal/mol):

**CC(=O)[C@H](C#N)CCN**

conformer	shape	energy above the lowest (kcal/mol)
1	C1-C2-C4-C5 -12°; C2-C4-C7-C8 76°; C4-C7-C8-N9 -51°; C7-C8-N9-H18 -69°	0.00
2	C1-C2-C4-C5 -38°; C2-C4-C7-C8 -169°; C4-C7-C8-N9 60°; C7-C8-N9-H18 -168°	1.24
3	C1-C2-C4-C5 -64°; C2-C4-C7-C8 -73°; C4-C7-C8-N9 -59°; C7-C8-N9-H18 -72°	1.56
4	C1-C2-C4-C5 -51°; C2-C4-C7-C8 -76°; C4-C7-C8-N9 -60°; C7-C8-N9-H18 169°	1.58
5	C1-C2-C4-C5 -15°; C2-C4-C7-C8 45°; C4-C7-C8-N9 39°; C7-C8-N9-H18 -174°	2.19

**COc1ccc(Cc2cccc([N+](=O)[O-])c2)cc1**

conformer	shape	energy above the lowest (kcal/mol)
1	C1-O2-C3-C4 -180°; C5-C6-C7-C8 -65°; C6-C7-C8-C9 -62°; C11-C12-N13-O14 -2°	0.00
2	C1-O2-C3-C4 -180°; C5-C6-C7-C8 61°; C6-C7-C8-C9 -122°; C11-C12-N13-O14 -179°	0.02
3	C1-O2-C3-C4 179°; C5-C6-C7-C8 -77°; C6-C7-C8-C9 156°; C11-C12-N13-O14 -178°	0.03
4	C1-O2-C3-C4 0°; C5-C6-C7-C8 -63°; C6-C7-C8-C9 -58°; C11-C12-N13-O14 -1°	0.05
5	C1-O2-C3-C4 -1°; C5-C6-C7-C8 -66°; C6-C7-C8-C9 -66°; C11-C12-N13-O14 178°	0.10

**CP(C)/C(Cc1cccs1)=N/O**

conformer	shape	energy above the lowest (kcal/mol)
1	C1-P2-C4-C5 64°; P2-C4-C5-C6 -97°; C4-C5-C6-C7 -39°; C4-N11-O12-H24 176°	0.00
2	C1-P2-C4-C5 -179°; P2-C4-C5-C6 -89°; C4-C5-C6-C7 104°; C4-N11-O12-H24 -178°	0.58

**CC(C)COC(=O)CC(C)(C)C**

conformer	shape	energy above the lowest (kcal/mol)
1	C1-C2-C4-O5 -61°; C2-C4-O5-C6 -85°; C4-O5-C6-O7 -1°; O5-C6-C8-C9 -108°; C6-C8-C9-C10 53°	0.00
2	C1-C2-C4-O5 63°; C2-C4-O5-C6 -175°; C4-O5-C6-O7 -1°; O5-C6-C8-C9 -95°; C6-C8-C9-C10 60°	0.17
3	C1-C2-C4-O5 63°; C2-C4-O5-C6 -173°; C4-O5-C6-O7 -2°; O5-C6-C8-C9 -97°; C6-C8-C9-C10 57°	0.42
4	C1-C2-C4-O5 177°; C2-C4-O5-C6 -179°; C4-O5-C6-O7 -1°; O5-C6-C8-C9 -96°; C6-C8-C9-C10 60°	0.43
5	C1-C2-C4-O5 -175°; C2-C4-O5-C6 -179°; C4-O5-C6-O7 0°; O5-C6-C8-C9 179°; C6-C8-C9-C10 -61°	0.70